Calculated positions (Å), relaxed molecules. Atoms in no particular order

| atom | x (Å) | y (Å) | z (Å) |
| --- | --- | --- | --- |
| H1 | 2.402 | 3.442 | -0.897 |
| C2 | 1.303 | 1.729 | -0.479 |
| H3 | 0.335 | -0.087 | 1.013 |
| C4 | -0.161 | -1.555 | -0.465 |
| C5 | 0.008 | -0.153 | -0.028 |
| F6 | -1.214 | 1.581 | 1.835 |
| O7 | -1.250 | 0.570 | -0.149 |
| H8 | 0.939 | 2.052 | 0.487 |
| O9 | -0.125 | -3.877 | 0.125 |
| H10 | -0.368 | -3.990 | -0.798 |
| H11 | 2.424 | 2.125 | -2.212 |
| C12 | 0.005 | -2.559 | 0.395 |
| F13 | -3.043 | 1.406 | 0.708 |
| C14 | 2.091 | 2.471 | -1.246 |
| C15 | -1.907 | 0.798 | 0.991 |
| H16 | -0.428 | -1.716 | -1.502 |
| O17 | 0.904 | 0.478 | -0.877 |
| H18 | 0.266 | -2.394 | 1.430 |
| F19 | -2.183 | -0.323 | 1.668 |

Bonds of each atom but hydrogen, with their lengths:
C2: H8 1.082, C14 1.327, O17 1.372
C4: C5 1.478, C12 1.332, H16 1.083
C5: H3 1.093, C4 1.478, O7 1.456, O17 1.386
F6: C15 1.344
O7: C5 1.456, C15 1.335
O9: H10 0.961, C12 1.352
C12: C4 1.332, O9 1.352, H18 1.080
F13: C15 1.319
C14: H1 1.078, C2 1.327, H11 1.079
C15: F6 1.344, O7 1.335, F13 1.319, F19 1.338
O17: C2 1.372, C5 1.386
F19: C15 1.338

Double bonds: C2=C14, C4=C12

SMILES: C=CO[C@H](/C=C/O)OC(F)(F)F

Atoms in the order of the SMILES: C14, C2, O17, C5, C4, C12, O9, O7, C15, F6, F13, F19

| atom | x (Å) | y (Å) | z (Å) |
| --- | --- | --- | --- |
| H1 | -1.228 | -4.042 | 0.452 |
| H2 | 1.576 | 1.101 | -0.898 |
| C3 | -0.012 | 3.292 | -0.620 |
| C4 | 1.304 | -0.962 | 0.919 |
| F5 | 1.270 | 3.465 | -1.106 |
| H6 | 0.281 | -3.140 | -0.112 |
| C7 | -1.419 | -1.981 | 0.458 |
| C8 | -0.736 | -3.106 | 0.247 |
| C9 | 0.331 | -0.554 | -0.182 |
| C10 | -0.288 | 1.862 | -0.309 |
| O11 | -0.998 | -0.701 | 0.269 |
| H12 | -0.705 | 3.665 | -1.377 |
| H13 | -1.271 | 1.643 | 0.089 |
| H14 | -0.115 | 3.909 | 0.273 |
| H15 | -2.436 | -1.986 | 0.821 |
| H16 | 0.902 | -0.847 | 1.942 |
| C17 | 0.592 | 0.885 | -0.505 |
| O18 | 2.429 | -1.327 | 0.701 |
| H19 | 0.517 | -1.177 | -1.062 |

Bonds of each atom but hydrogen, with their lengths:
C3: F5 1.382, C10 1.489, H12 1.092, H14 1.090
C4: C9 1.525, H16 1.105, O18 1.203
F5: C3 1.382
C7: C8 1.333, O11 1.361, H15 1.080
C8: H1 1.077, H6 1.079, C7 1.333
C9: C4 1.525, O11 1.411, C17 1.498, H19 1.094
C10: C3 1.489, H13 1.083, C17 1.329
O11: C7 1.361, C9 1.411
C17: H2 1.081, C9 1.498, C10 1.329
O18: C4 1.203

Double bonds: C4=O18, C7=C8, C10=C17

SMILES: C=CO[C@H](C=O)/C=C/CF

Atoms in the order of the SMILES: C8, C7, O11, C9, C4, O18, C17, C10, C3, F5